Enthalpies of homolysis of C=COC(C=CC#CC)COC, computed (gas phase, 298.15 K, machine-learned potential, ±0.5 kcal/mol):

bond	radicals formed	enthalpy of homolysis (kcal/mol)
C-O	[CH]=C + CC#CC=CC([O])COC	100.7
C-O	C=C[O] + CC#CC=C[CH]COC	48.9
C-C	C=CO[CH]COC + [CH]=CC#CC	101.5
C-C	[CH]=CC(COC)OC=C + [C]#CC	139.3
C-C	[C]#CC=CC(COC)OC=C + [CH3]	123.2
C-C	C=CO[CH]C=CC#CC + [CH2]OC	66.5
C-O	[CH2]C(C=CC#CC)OC=C + C[O]	85.5
C-O	C=COC(C=CC#CC)C[O] + [CH3]	83.4
C-H	[CH]=COC(C=CC#CC)COC + [H]	113.1
C-H	C=[C]OC(C=CC#CC)COC + [H]	110.3
C-H	C=CO[C](C=CC#CC)COC + [H]	79.2
C-H	C=COC([C]=CC#CC)COC + [H]	111.8
C-H	C=COC(C=[C]C#CC)COC + [H]	101.7
C-H	[CH2]C#CC=CC(COC)OC=C + [H]	89.0
C-H	C=COC([CH]OC)C=CC#CC + [H]	95.4
C-H	[CH2]OCC(C=CC#CC)OC=C + [H]	96.7